**Conformers (calculated, gas phase, atoms numbered as in the SMILES, hydrogens last, ±0.004 eV)**

**C=C(/C=C\NC(C)=O)S(C)(=O)=O**

{"conformer": "1", "shape": "C1-C2-C3-C4 -160°; C3-C4-N5-C6 -179°; C4-N5-C6-C7 -179°; C1-C2-S9-C10 -120°; hydrogen bond N5-H···O12 1.84 Å", "energy_above_the_lowest_ev": 0.000}
{"conformer": "2", "shape": "C1-C2-C3-C4 -45°; C3-C4-N5-C6 -176°; C4-N5-C6-C7 175°; C1-C2-S9-C10 115°", "energy_above_the_lowest_ev": 0.147}
{"conformer": "3", "shape": "C1-C2-C3-C4 165°; C3-C4-N5-C6 176°; C4-N5-C6-C7 -2°; C1-C2-S9-C10 118°; hydrogen bond N5-H···O11 1.87 Å", "energy_above_the_lowest_ev": 0.170}
{"conformer": "4", "shape": "C1-C2-C3-C4 -45°; C3-C4-N5-C6 -178°; C4-N5-C6-C7 -3°; C1-C2-S9-C10 113°", "energy_above_the_lowest_ev": 0.208}

**CC[C@@H]1N[C@H](CSc2ccc(CN)c3ccccc23)CC[C@@H]1N**

{"conformer": "1", "shape": "C1-C2-C3-N4 180°; N4-C5-C6-S7 63°; C5-C6-S7-C8 58°; C6-S7-C8-C9 74°; C10-C11-C12-N13 113°; C2 on C3 equatorial; C6 on C5 equatorial; N23 on C22 axial", "energy_above_the_lowest_ev": 0.000}
{"conformer": "2", "shape": "C1-C2-C3-N4 -64°; N4-C5-C6-S7 -75°; C5-C6-S7-C8 66°; C6-S7-C8-C9 -110°; C10-C11-C12-N13 -3°; C2 on C3 equatorial; C6 on C5 equatorial; N23 on C22 axial", "energy_above_the_lowest_ev": 0.100}
{"conformer": "3", "shape": "C1-C2-C3-N4 -178°; N4-C5-C6-S7 -82°; C5-C6-S7-C8 57°; C6-S7-C8-C9 -113°; C10-C11-C12-N13 4°; C2 on C3 equatorial; C6 on C5 equatorial; N23 on C22 axial", "energy_above_the_lowest_ev": 0.144}
{"conformer": "4", "shape": "C1-C2-C3-N4 -178°; N4-C5-C6-S7 -51°; C5-C6-S7-C8 -74°; C6-S7-C8-C9 117°; C10-C11-C12-N13 103°; C2 on C3 equatorial; C6 on C5 equatorial; N23 on C22 axial", "energy_above_the_lowest_ev": 0.158}
{"conformer": "5", "shape": "C1-C2-C3-N4 -178°; N4-C5-C6-S7 173°; C5-C6-S7-C8 179°; C6-S7-C8-C9 -104°; C10-C11-C12-N13 1°; C2 on C3 equatorial; C6 on C5 equatorial; N23 on C22 axial", "energy_above_the_lowest_ev": 0.190}

**CC(C)c1c[nH]c2cc(-c3ccccc3)ccc12**

{"conformer": "1", "shape": "C1-C2-C4-C5 -13°; C8-C9-C10-C11 141°", "energy_above_the_lowest_ev": 0.000}
{"conformer": "2", "shape": "C1-C2-C4-C5 117°; C8-C9-C10-C11 -39°", "energy_above_the_lowest_ev": 0.022}

**C=C[C@@H]1N[C@@H](CCO)[C@H](C(=O)N2CCCC2)N1**

{"conformer": "1", "shape": "C1-C2-C3-N4 -14°; N4-C5-C6-C7 -59°; C5-C6-C7-O8 71°; C6-C7-O8-H28 -46°; C5-C9-C10-O11 -91°; hydrogen bond O8-H···N4 1.97 Å; hydrogen bond N17-H···O11 2.09 Å", "energy_above_the_lowest_ev": 0.000}
{"conformer": "2", "shape": "C1-C2-C3-N4 -117°; N4-C5-C6-C7 -59°; C5-C6-C7-O8 70°; C6-C7-O8-H28 -47°; C5-C9-C10-O11 -97°; hydrogen bond O8-H···N4 1.98 Å; hydrogen bond N17-H···O11 2.10 Å", "energy_above_the_lowest_ev": 0.007}
{"conformer": "3", "shape": "C1-C2-C3-N4 133°; N4-C5-C6-C7 -59°; C5-C6-C7-O8 71°; C6-C7-O8-H28 -44°; C5-C9-C10-O11 -28°; hydrogen bond O8-H···N4 1.98 Å", "energy_above_the_lowest_ev": 0.060}
{"conformer": "4", "shape": "C1-C2-C3-N4 135°; N4-C5-C6-C7 45°; C5-C6-C7-O8 -70°; C6-C7-O8-H28 40°; C5-C9-C10-O11 -12°; hydrogen bond O8-H···N4 1.95 Å", "energy_above_the_lowest_ev": 0.148}
{"conformer": "5", "shape": "C1-C2-C3-N4 -127°; N4-C5-C6-C7 -164°; C5-C6-C7-O8 -67°; C6-C7-O8-H28 85°; C5-C9-C10-O11 1°; hydrogen bond O8-H···O11 1.90 Å", "energy_above_the_lowest_ev": 0.164}

**C=C[C@@H]1N[C@H](CCO)[C@H](C(=O)N2CCCC2)N1**

{"conformer": "1", "shape": "C1-C2-C3-N4 -124°; N4-C5-C6-C7 61°; C5-C6-C7-O8 175°; C6-C7-O8-H28 173°; C5-C9-C10-O11 -80°; hydrogen bond N17-H···O11 2.20 Å", "energy_above_the_lowest_ev": 0.000}
{"conformer": "2", "shape": "C1-C2-C3-N4 -16°; N4-C5-C6-C7 62°; C5-C6-C7-O8 176°; C6-C7-O8-H28 68°; C5-C9-C10-O11 -83°; hydrogen bond N17-H···O11 2.15 Å", "energy_above_the_lowest_ev": 0.001}
{"conformer": "3", "shape": "C1-C2-C3-N4 -13°; N4-C5-C6-C7 174°; C5-C6-C7-O8 -48°; C6-C7-O8-H28 -62°; C5-C9-C10-O11 -71°; hydrogen bond N17-H···O11 2.24 Å", "energy_above_the_lowest_ev": 0.017}
{"conformer": "4", "shape": "C1-C2-C3-N4 131°; N4-C5-C6-C7 155°; C5-C6-C7-O8 44°; C6-C7-O8-H28 48°; C5-C9-C10-O11 91°; hydrogen bond O8-H···O11 1.84 Å", "energy_above_the_lowest_ev": 0.033}
{"conformer": "5", "shape": "C1-C2-C3-N4 -122°; N4-C5-C6-C7 69°; C5-C6-C7-O8 66°; C6-C7-O8-H28 70°; C5-C9-C10-O11 -82°; hydrogen bond N17-H···O11 2.17 Å", "energy_above_the_lowest_ev": 0.033}

**C=C[C@H]1N[C@@H](CCO)[C@H](C(=O)N2CCCC2)N1**

{"conformer": "1", "shape": "C1-C2-C3-N4 22°; N4-C5-C6-C7 -160°; C5-C6-C7-O8 -68°; C6-C7-O8-H28 82°; C5-C9-C10-O11 -20°; hydrogen bond O8-H···O11 1.92 Å", "energy_above_the_lowest_ev": 0.000}
{"conformer": "2", "shape": "C1-C2-C3-N4 15°; N4-C5-C6-C7 -61°; C5-C6-C7-O8 -176°; C6-C7-O8-H28 -175°; C5-C9-C10-O11 -74°; hydrogen bond N17-H···O11 2.24 Å", "energy_above_the_lowest_ev": 0.039}
{"conformer": "3", "shape": "C1-C2-C3-N4 -126°; N4-C5-C6-C7 -43°; C5-C6-C7-O8 -44°; C6-C7-O8-H28 68°; C5-C9-C10-O11 -7°", "energy_above_the_lowest_ev": 0.085}
{"conformer": "4", "shape": "C1-C2-C3-N4 -128°; N4-C5-C6-C7 78°; C5-C6-C7-O8 72°; C6-C7-O8-H28 57°; C5-C9-C10-O11 -22°", "energy_above_the_lowest_ev": 0.090}
{"conformer": "5", "shape": "C1-C2-C3-N4 7°; N4-C5-C6-C7 76°; C5-C6-C7-O8 73°; C6-C7-O8-H28 47°; C5-C9-C10-O11 -1°", "energy_above_the_lowest_ev": 0.110}